Calculated bond lengths and angles of SCCl (isolated molecules, atoms numbered as in the SMILES, hydrogens last)

bond: length (Å)
S1-C2: 1.790
C2-Cl3: 1.785

angle: value (degrees)
S1-C2-Cl3: 114.5